Computed heats of reaction (isolated molecules, 298.15 K, ±3 kJ/mol)

reaction: ΔH (kJ/mol)
O=[N+]([O-])C=CCc1cccs1 + Br -> O=[N+]([O-])C(Br)CCc1cccs1: -59
O=[N+]([O-])C=CCc1cccs1 + Cl -> O=[N+]([O-])CC(Cl)Cc1cccs1: -63
O=[N+]([O-])C=CCc1cccs1 + Cl -> O=[N+]([O-])C(Cl)CCc1cccs1: -52
O=[N+]([O-])C=CCc1cccs1 + C=CC=C -> O=[N+]([O-])C1CC=CCC1Cc1cccs1: -182